**Calculated conformers (gas phase, atoms numbered as in the SMILES, hydrogens last, ±0.4 kJ/mol)**

OCCC(O)(O)[SiH3]

conformer	shape	relative energy (kJ/mol)
1	H8-O1-C2-C3 170°; O1-C2-C3-C4 -64°; C2-C3-C4-O5 65°; C3-C4-O5-H13 -37°; C3-C4-O6-H14 169°; hydrogen bond O5-H···O1 1.90 Å	0.00
2	H8-O1-C2-C3 51°; O1-C2-C3-C4 -75°; C2-C3-C4-O5 172°; C3-C4-O5-H13 -49°; C3-C4-O6-H14 175°; hydrogen bond O1-H···O6 2.01 Å	5.94
3	H8-O1-C2-C3 -165°; O1-C2-C3-C4 67°; C2-C3-C4-O5 -179°; C3-C4-O5-H13 176°; C3-C4-O6-H14 62°	6.03
4	H8-O1-C2-C3 32°; O1-C2-C3-C4 38°; C2-C3-C4-O5 37°; C3-C4-O5-H13 -56°; C3-C4-O6-H14 172°; hydrogen bond O1-H···O6 2.16 Å; hydrogen bond O5-H···O1 2.06 Å	6.44
5	H8-O1-C2-C3 -163°; O1-C2-C3-C4 71°; C2-C3-C4-O5 67°; C3-C4-O5-H13 175°; C3-C4-O6-H14 -50°	9.27

CC(C)(C)N1CC[C@@H](C2CC2)CC1=O

conformer	shape	relative energy (kJ/mol)
1	C1-C2-N5-C6 -22°; C7-C8-C9-C10 -157°	0.00
2	C1-C2-N5-C6 -23°; C7-C8-C9-C10 148°	5.93
3	C1-C2-N5-C6 -15°; C7-C8-C9-C10 -83°	7.69
4	C1-C2-N5-C6 -110°; C7-C8-C9-C10 -84°	7.97
5	C1-C2-N5-C6 -118°; C7-C8-C9-C10 167°	11.44

CC(=O)CCC(=O)/C=C/N(C)C

conformer	shape	relative energy (kJ/mol)
1	C1-C2-C4-C5 -142°; C2-C4-C5-C6 65°; C4-C5-C6-O7 0°; C5-C6-C8-C9 176°; C8-C9-N10-C11 6°	0.00
2	C1-C2-C4-C5 -143°; C2-C4-C5-C6 66°; C4-C5-C6-O7 0°; C5-C6-C8-C9 -179°; C8-C9-N10-C11 -5°	0.31
3	C1-C2-C4-C5 143°; C2-C4-C5-C6 -66°; C4-C5-C6-O7 -2°; C5-C6-C8-C9 -2°; C8-C9-N10-C11 7°	3.98
4	C1-C2-C4-C5 175°; C2-C4-C5-C6 177°; C4-C5-C6-O7 -2°; C5-C6-C8-C9 -179°; C8-C9-N10-C11 -164°	5.44

CC(=O)CCC(=O)/C=C\N(C)C

conformer	shape	relative energy (kJ/mol)
1	C1-C2-C4-C5 -153°; C2-C4-C5-C6 61°; C4-C5-C6-O7 8°; C5-C6-C8-C9 163°; C8-C9-N10-C11 166°	0.00
2	C1-C2-C4-C5 -143°; C2-C4-C5-C6 65°; C4-C5-C6-O7 1°; C5-C6-C8-C9 -173°; C8-C9-N10-C11 -167°	2.70
3	C1-C2-C4-C5 -178°; C2-C4-C5-C6 179°; C4-C5-C6-O7 0°; C5-C6-C8-C9 -172°; C8-C9-N10-C11 16°	8.08
4	C1-C2-C4-C5 -149°; C2-C4-C5-C6 63°; C4-C5-C6-O7 12°; C5-C6-C8-C9 38°; C8-C9-N10-C11 -178°	19.00